## Heats of reaction, calculated (gas phase, 298.15 K, machine-learned potential, ±4 kJ/mol)

reaction	type	ΔH (kJ/mol)
CC(=O)Nc1c(CN)ccnc1OC(F)(F)F + O[N+](=O)[O-] (nitric acid) = CC(=O)Nc1c(OC(F)(F)F)ncc([N+](=O)[O-])c1CN + O (water)	nitration of the aromatic ring with nitric acid	-101.8